## Conformers of CO[C@@H]1C[C@@H](N(C)C)C1 (computed, gas phase, atoms numbered as in the SMILES, hydrogens last, machine-learned potential, ±0.1 kcal/mol)

conformer	shape	relative energy (kcal/mol)
1	C1-O2-C3-C4 -81°; C4-C5-N6-C7 -68°	0.00
2	C1-O2-C3-C4 -79°; C4-C5-N6-C7 -173°	2.15
3	C1-O2-C3-C4 -74°; C4-C5-N6-C7 50°	2.18
4	C1-O2-C3-C4 -73°; C4-C5-N6-C7 54°	2.20
5	C1-O2-C3-C4 52°; C4-C5-N6-C7 170°	2.62